Conformers (calculated, gas phase, atoms numbered as in the SMILES, hydrogens last, machine-learned potential, ±0.1 kcal/mol)

NC[C@@H]1CCN(C(N)=O)S1

| conformer | shape | relative energy (kcal/mol) |
| --- | --- | --- |
| 1 | H11-N1-C2-C3 69°; N1-C2-C3-C4 51°; C5-N6-C7-N8 161°; N6-C7-N8-H20 -24° | 0.00 |
| 2 | H11-N1-C2-C3 73°; N1-C2-C3-C4 174°; C5-N6-C7-N8 162°; N6-C7-N8-H20 -172° | 0.29 |
| 3 | H11-N1-C2-C3 56°; N1-C2-C3-C4 53°; C5-N6-C7-N8 161°; N6-C7-N8-H20 -23° | 0.86 |
| 4 | H11-N1-C2-C3 -172°; N1-C2-C3-C4 -75°; C5-N6-C7-N8 160°; N6-C7-N8-H20 -172° | 1.35 |
| 5 | H11-N1-C2-C3 59°; N1-C2-C3-C4 -67°; C5-N6-C7-N8 169°; N6-C7-N8-H20 165° | 4.98 |

[N-]=[N+]=CCCCc1ccccc1

| conformer | shape | relative energy (kcal/mol) |
| --- | --- | --- |
| 1 | N2-C3-C4-C5 113°; C3-C4-C5-C6 -64°; C4-C5-C6-C7 -62°; C5-C6-C7-C8 107° | 0.00 |
| 2 | N2-C3-C4-C5 -32°; C3-C4-C5-C6 -61°; C4-C5-C6-C7 -58°; C5-C6-C7-C8 -74° | 0.62 |
| 3 | N2-C3-C4-C5 -100°; C3-C4-C5-C6 65°; C4-C5-C6-C7 -178°; C5-C6-C7-C8 89° | 1.07 |
| 4 | N2-C3-C4-C5 112°; C3-C4-C5-C6 178°; C4-C5-C6-C7 63°; C5-C6-C7-C8 72° | 1.17 |

CSCC(=O)[C@@H](O)Br

| conformer | shape | relative energy (kcal/mol) |
| --- | --- | --- |
| 1 | C1-S2-C3-C4 -70°; S2-C3-C4-O5 96°; C3-C4-C6-O7 163°; C4-C6-O7-H15 22°; hydrogen bond O7-H···O5 2.06 Å | 0.00 |
| 2 | C1-S2-C3-C4 70°; S2-C3-C4-O5 -13°; C3-C4-C6-O7 162°; C4-C6-O7-H15 24°; hydrogen bond O7-H···O5 2.06 Å | 3.16 |
| 3 | C1-S2-C3-C4 76°; S2-C3-C4-O5 -64°; C3-C4-C6-O7 169°; C4-C6-O7-H15 21°; hydrogen bond O7-H···O5 2.04 Å | 3.28 |
| 4 | C1-S2-C3-C4 161°; S2-C3-C4-O5 113°; C3-C4-C6-O7 166°; C4-C6-O7-H15 22°; hydrogen bond O7-H···O5 2.05 Å | 3.30 |
| 5 | C1-S2-C3-C4 75°; S2-C3-C4-O5 -41°; C3-C4-C6-O7 165°; C4-C6-O7-H15 23°; hydrogen bond O7-H···O5 2.05 Å | 3.31 |

15
CSCC(=O)[C@@H](O)Br conformer 1, 0.00 kcal/mol
C -1.0079 -1.0902 1.9188
S -1.6819 0.2060 0.8656
C -0.9796 -0.3005 -0.7254
C 0.4946 -0.0537 -0.6505
O 1.3002 -0.9098 -0.3529
C 1.0050 1.3594 -0.8837
O 2.2678 1.5234 -0.4254
Br 0.8837 1.5433 -2.8776
H 0.0789 -1.0907 1.8970
H -1.3860 -2.0626 1.6130
H -1.3491 -0.8703 2.9273
H -1.1813 -1.3512 -0.9196
H -1.4492 0.3226 -1.4831
H 0.3473 2.1388 -0.5182
H 2.6574 0.6356 -0.3854

15
CSCC(=O)[C@@H](O)Br conformer 2, 3.16 kcal/mol
C -2.0833 0.1131 -1.6285
S -1.2174 1.5712 -1.0220
C -0.4113 0.8720 0.4169
C 0.7071 -0.0999 0.1348
O 0.9402 -0.5969 -0.9411
C 1.5824 -0.5201 1.3121
O 2.2741 -1.6542 1.0439
Br 2.7792 1.0570 1.5889
H -2.6787 0.4402 -2.4772
H -2.7501 -0.2805 -0.8634
H -1.3794 -0.6471 -1.9522
H -0.0197 1.6992 1.0085
H -1.1411 0.3517 1.0457
H 1.0545 -0.6019 2.2559
H 2.3434 -1.7040 0.0775

15
CSCC(=O)[C@@H](O)Br conformer 3, 3.28 kcal/mol
C -1.9111 1.2995 1.2499
S -1.6049 -0.4698 1.1070
C -0.7878 -0.5220 -0.5048
C 0.6362 -0.0367 -0.4519
O 0.9420 1.1007 -0.1673
C 1.7577 -1.0089 -0.7859
O 2.9488 -0.3788 -0.9261
Br 1.7398 -2.3002 0.7359
H -2.5550 1.6443 0.4433
H -0.9794 1.8561 1.2532
H -2.4233 1.4396 2.1990
H -0.8309 -1.5567 -0.8387
H -1.3389 0.1030 -1.2087
H 1.5453 -1.6381 -1.6442
H 2.8614 0.4681 -0.4608

15
CSCC(=O)[C@@H](O)Br conformer 4, 3.30 kcal/mol
C -1.0948 0.5872 2.4950
S -0.7068 1.2049 0.8493
C 0.6971 0.1153 0.4808
C 0.9184 0.0947 -1.0066
O 1.8971 0.5674 -1.5376
C -0.1404 -0.5410 -1.8998
O 0.0380 -0.2114 -3.2007
Br 0.0975 -2.5049 -1.5716
H -1.9555 1.1517 2.8449
H -1.3510 -0.4693 2.4584
H -0.2625 0.7504 3.1751
H 1.6059 0.4625 0.9657
H 0.4452 -0.8895 0.8186
H -1.1587 -0.3578 -1.5795
H 0.9704 0.0400 -3.2920

CC(=O)c1c(C=O)cc([C@@H](Br)C[Si](C)(C)C)c(C(N)=O)c1O

| conformer | shape | relative energy (kcal/mol) |
| --- | --- | --- |
| 1 | C1-C2-C4-C5 -28°; C4-C5-C6-O7 -16°; C8-C9-C10-Br11 -48°; C9-C10-C12-Si13 170°; C10-C12-Si13-C14 -151°; hydrogen bond O22-H···O3 1.63 Å | 0.00 |
| 2 | C1-C2-C4-C5 135°; C4-C5-C6-O7 172°; C8-C9-C10-Br11 99°; C9-C10-C12-Si13 63°; C10-C12-Si13-C14 170°; hydrogen bond O22-H···O20 1.69 Å | 0.44 |
| 3 | C1-C2-C4-C5 97°; C4-C5-C6-O7 -9°; C8-C9-C10-Br11 99°; C9-C10-C12-Si13 62°; C10-C12-Si13-C14 51°; hydrogen bond O22-H···O20 1.73 Å | 1.30 |
| 4 | C1-C2-C4-C5 15°; C4-C5-C6-O7 -155°; C8-C9-C10-Br11 -49°; C9-C10-C12-Si13 170°; C10-C12-Si13-C14 -149°; hydrogen bond O22-H···O3 1.61 Å | 1.45 |
| 5 | C1-C2-C4-C5 29°; C4-C5-C6-O7 17°; C8-C9-C10-Br11 -21°; C9-C10-C12-Si13 -49°; C10-C12-Si13-C14 71°; hydrogen bond O22-H···O3 1.64 Å | 2.14 |

C#CCCSCC1CC1

| conformer | shape | relative energy (kcal/mol) |
| --- | --- | --- |
| 1 | C2-C3-C4-S5 -179°; C3-C4-S5-C6 70°; C4-S5-C6-C7 62°; S5-C6-C7-C8 -94° | 0.00 |
| 2 | C2-C3-C4-S5 72°; C3-C4-S5-C6 -86°; C4-S5-C6-C7 -64°; S5-C6-C7-C8 165° | 0.58 |
| 3 | C2-C3-C4-S5 178°; C3-C4-S5-C6 63°; C4-S5-C6-C7 55°; S5-C6-C7-C8 146° | 0.66 |
| 4 | C2-C3-C4-S5 -179°; C3-C4-S5-C6 175°; C4-S5-C6-C7 67°; S5-C6-C7-C8 -93° | 0.74 |
| 5 | C2-C3-C4-S5 -179°; C3-C4-S5-C6 -73°; C4-S5-C6-C7 -177°; S5-C6-C7-C8 152° | 0.89 |

C[S@@](=O)C[C@@](N)(O)CO

| conformer | shape | relative energy (kcal/mol) |
| --- | --- | --- |
| 1 | C1-S2-C4-C5 -179°; S2-C4-C5-N6 -177°; C4-C5-N6-H15 60°; C4-C5-O7-H17 101°; C4-C5-C8-O9 -83°; hydrogen bond O7-H···O9 2.03 Å; hydrogen bond O9-H···O3 1.83 Å | 0.00 |
| 2 | C1-S2-C4-C5 -164°; S2-C4-C5-N6 -60°; C4-C5-N6-H15 62°; C4-C5-O7-H17 -44°; C4-C5-C8-O9 -64°; hydrogen bond O7-H···O3 1.87 Å; hydrogen bond O9-H···O7 2.20 Å | 0.60 |
| 3 | C1-S2-C4-C5 -155°; S2-C4-C5-N6 -51°; C4-C5-N6-H15 -165°; C4-C5-O7-H17 -56°; C4-C5-C8-O9 -175°; hydrogen bond O7-H···O3 1.93 Å | 1.00 |
| 4 | C1-S2-C4-C5 -93°; S2-C4-C5-N6 -180°; C4-C5-N6-H15 54°; C4-C5-O7-H17 57°; C4-C5-C8-O9 55°; hydrogen bond O7-H···O3 1.87 Å | 1.53 |
| 5 | C1-S2-C4-C5 -56°; S2-C4-C5-N6 84°; C4-C5-N6-H15 61°; C4-C5-O7-H17 81°; C4-C5-C8-O9 -57°; hydrogen bond O7-H···O9 2.28 Å; hydrogen bond O9-H···O3 1.92 Å | 1.65 |